Calculated reaction energies (gas phase, 298.15 K, ±0.8 kcal/mol)

reaction: type | ΔH (kcal/mol)
NCCOc1cccc([N+](=O)[O-])c1 + ClCl (chlorine) ⇌ NCC(Cl)Oc1cccc([N+](=O)[O-])c1 + Cl (hydrogen chloride): chlorination of a saturated carbon | -31.6
NCCOc1cccc([N+](=O)[O-])c1 + C (methane) ⇌ CCOc1cccc([N+](=O)[O-])c1 + CN (methylamine): exchange of groups with methane | 4.7
NCCOc1cccc([N+](=O)[O-])c1 + 3 [H][H] (hydrogen) ⇌ NCCOc1cccc(N)c1 + 2 O (water): reduction of the nitro group with hydrogen | -109.1
NCCOc1cccc([N+](=O)[O-])c1 + ClCl (chlorine) ⇌ NC(Cl)COc1cccc([N+](=O)[O-])c1 + Cl (hydrogen chloride): chlorination of a saturated carbon | -33.1